## Conformers, computed (isolated molecules, atoms numbered as in the SMILES, hydrogens last, machine-learned potential, ±0.4 kJ/mol)

### NN[C@]1(Br)[C@H](S(N)(=O)=O)SC[C@]1(OC(F)(F)F)C(F)(F)F

| conformer | shape | ΔE (kJ/mol) |
| --- | --- | --- |
| 1 | H22-N1-N2-C3 79°; N1-N2-C3-Br4 50°; C3-C5-S6-N7 -169°; C5-S6-N7-H26 108°; C11-C12-O13-C14 -16°; hydrogen bond N1-H···O9 2.06 Å | 0.0 |
| 2 | H22-N1-N2-C3 -175°; N1-N2-C3-Br4 59°; C3-C5-S6-N7 -70°; C5-S6-N7-H26 62°; C11-C12-O13-C14 -64° | 1.3 |
| 3 | H22-N1-N2-C3 -148°; N1-N2-C3-Br4 -44°; C3-C5-S6-N7 87°; C5-S6-N7-H26 -99°; C11-C12-O13-C14 -62°; hydrogen bond N2-H···O9 1.89 Å | 1.6 |
| 4 | H22-N1-N2-C3 -149°; N1-N2-C3-Br4 -44°; C3-C5-S6-N7 -168°; C5-S6-N7-H26 -119°; C11-C12-O13-C14 -60°; hydrogen bond N2-H···O8 1.95 Å | 1.6 |
| 5 | H22-N1-N2-C3 147°; N1-N2-C3-Br4 176°; C3-C5-S6-N7 -173°; C5-S6-N7-H26 -116°; C11-C12-O13-C14 -21°; hydrogen bond N1-H···O8 2.09 Å | 6.6 |

### NN[C@]1(Br)[C@H](S(N)(=O)=O)SC[C@@]1(OC(F)(F)F)C(F)(F)F

| conformer | shape | ΔE (kJ/mol) |
| --- | --- | --- |
| 1 | H22-N1-N2-C3 90°; N1-N2-C3-Br4 50°; C3-C5-S6-N7 180°; C5-S6-N7-H26 119°; C11-C12-O13-C14 39°; hydrogen bond N1-H···O8 2.12 Å; hydrogen bond N2-H···O13 2.07 Å | 0.0 |
| 2 | H22-N1-N2-C3 -56°; N1-N2-C3-Br4 58°; C3-C5-S6-N7 -67°; C5-S6-N7-H26 64°; C11-C12-O13-C14 18° | 2.3 |
| 3 | H22-N1-N2-C3 -39°; N1-N2-C3-Br4 50°; C3-C5-S6-N7 -178°; C5-S6-N7-H26 -118°; C11-C12-O13-C14 64°; hydrogen bond N1-H···O9 2.02 Å | 5.8 |
| 4 | H22-N1-N2-C3 -39°; N1-N2-C3-Br4 51°; C3-C5-S6-N7 -172°; C5-S6-N7-H26 108°; C11-C12-O13-C14 161°; hydrogen bond N1-H···O9 2.03 Å | 12.6 |

### NN[C@]1(Br)[C@@H](S(N)(=O)=O)SC[C@@]1(OC(F)(F)F)C(F)(F)F

| conformer | shape | ΔE (kJ/mol) |
| --- | --- | --- |
| 1 | H22-N1-N2-C3 37°; N1-N2-C3-Br4 -50°; C3-C5-S6-N7 78°; C5-S6-N7-H26 -65°; C11-C12-O13-C14 61°; hydrogen bond N2-H···O9 2.08 Å | 0.0 |
| 2 | H22-N1-N2-C3 95°; N1-N2-C3-Br4 -56°; C3-C5-S6-N7 80°; C5-S6-N7-H26 67°; C11-C12-O13-C14 -162°; hydrogen bond N2-H···O9 2.05 Å | 4.4 |
| 3 | H22-N1-N2-C3 -151°; N1-N2-C3-Br4 -53°; C3-C5-S6-N7 -165°; C5-S6-N7-H26 63°; C11-C12-O13-C14 60°; hydrogen bond N2-H···O8 2.07 Å | 16.0 |
| 4 | H22-N1-N2-C3 -153°; N1-N2-C3-Br4 -60°; C3-C5-S6-N7 -35°; C5-S6-N7-H26 -127°; C11-C12-O13-C14 44° | 24.2 |
| 5 | H22-N1-N2-C3 -103°; N1-N2-C3-Br4 152°; C3-C5-S6-N7 -166°; C5-S6-N7-H26 -127°; C11-C12-O13-C14 63° | 25.2 |

### NN[C@]1(Br)CC[C@@H]2SCCC[C@@H]2COC1

| conformer | shape | ΔE (kJ/mol) |
| --- | --- | --- |
| 1 | H16-N1-N2-C3 -82°; N1-N2-C3-Br4 -56°; C6 on C7 equatorial; C13 on C12 axial | 0.0 |
| 2 | H16-N1-N2-C3 81°; N1-N2-C3-Br4 -63°; C6 on C7 equatorial; C13 on C12 axial | 1.2 |
| 3 | H16-N1-N2-C3 161°; N1-N2-C3-Br4 61°; C6 on C7 axial; C13 on C12 equatorial | 5.3 |
| 4 | H16-N1-N2-C3 76°; N1-N2-C3-Br4 -60° | 15.7 |
| 5 | H16-N1-N2-C3 150°; N1-N2-C3-Br4 169°; C6 on C7 axial; C13 on C12 equatorial | 26.2 |